Calculated bonds broken and formed (isolated molecules, 298.15 K, bond dissociation enthalpies in kcal/mol, machine-learned potential, ±0.4 kcal/mol):

CC(=O)OCCOO + BrBr -> CC(=O)OBr + OOCCBr: ΔH 25.5 kcal/mol
  broken: O-C in CC(=O)OCCOO 93.2, Br-Br in BrBr 46.0
  formed: O-Br in CC(=O)OBr 42.5, C-Br in OOCCBr 71.2

CC(Br)OO + Cl -> OOC(Br)CCl + [H][H]: ΔH 19.4 kcal/mol
  broken: C-H in CC(Br)OO 100.9, Cl-H in Cl 103.0
  formed: C-Cl in OOC(Br)CCl 80.4, H-H in [H][H] 104.1

CC(C=O)OO + C -> COO + CCC=O: ΔH 7.3 kcal/mol
  broken: O-C in CC(C=O)OO 60.8, C-H in C 104.7
  formed: O-C in COO 68.0, C-H in CCC=O 90.2